Geometry (calculated, isolated molecules, Å, at the energy minimum)

41
C13H17ClN6O3S
C -4.00 -0.25 1.18
H -1.89 3.05 -0.94
C 0.80 2.44 -1.94
H -3.55 1.57 -0.48
H 2.48 -3.11 -2.92
O 3.19 -3.86 1.20
H -2.53 0.97 2.17
C -1.70 2.32 -0.14
N -0.92 2.97 0.89
C 3.07 -1.47 1.41
O 5.37 -1.57 0.00
H 1.95 0.28 1.24
H 1.02 1.58 0.00
C 1.95 -0.85 -0.66
C 2.10 -2.20 -2.46
N -2.99 1.83 0.33
H -4.85 0.35 1.50
Cl 3.52 -1.21 3.04
H 1.87 2.55 -2.14
C -0.94 1.11 -0.71
O 5.20 -3.66 -0.57
C 2.31 -0.61 0.74
C 3.57 -2.79 0.89
H -1.39 0.83 -1.66
H -2.98 -2.06 1.81
N 1.32 -1.44 -3.22
C -3.82 -1.43 2.12
N 4.83 -2.66 0.01
H -1.47 3.69 1.32
H 0.44 3.38 -1.52
H -4.19 -0.60 0.17
H -4.71 -2.05 2.13
H -3.63 -1.10 3.14
C -2.78 0.66 1.15
C 1.16 0.02 -1.44
H 0.30 2.24 -2.88
N 0.86 -0.31 -2.69
N 2.43 -1.96 -1.20
S -1.27 -0.22 0.50
C 0.56 1.31 -0.95
H -0.68 2.30 1.61

Structure: CC[C@@H]1N[C@@H](N)[C@@H]([C@H](C)c2nncnc2/C=C(/Cl)C(=O)[N+](=O)[O-])S1

41
C13H17ClN6O3S
C 0.95 -0.09 -0.82
C -1.14 -0.74 -2.06
H 1.24 1.47 1.45
H -0.79 2.31 0.67
H -1.22 4.42 1.97
H 0.33 3.71 2.45
N 0.01 1.31 -2.49
H 0.29 -2.06 -0.50
C -0.75 3.55 2.44
H 1.07 3.07 -2.72
H 2.44 -0.32 2.00
H 2.62 -2.27 -1.17
H 1.82 -0.28 4.33
C -2.70 -2.07 -3.34
Cl -0.82 -0.69 -4.75
N 0.91 1.03 2.31
C 1.01 -1.38 -0.04
N 1.39 -0.92 3.68
H 0.53 -2.24 1.85
C -0.52 1.04 2.36
H 3.16 -1.36 0.24
C -0.03 0.18 -1.80
N 1.91 0.80 -0.58
H 2.41 -2.94 0.45
C 1.01 2.14 -2.18
O -3.78 -2.30 -5.40
C 2.39 -2.02 -0.13
H -1.08 3.51 3.48
C 1.41 -0.34 2.35
O -2.14 -3.66 -4.91
H -0.85 0.97 3.40
C -1.55 -1.14 -3.27
S -1.13 -0.53 1.55
C 0.55 -1.23 1.43
H -2.21 2.16 1.68
C -1.12 2.27 1.71
N 1.94 1.95 -1.25
H 0.44 -1.07 3.98
N -2.89 -2.73 -4.69
O -3.45 -2.35 -2.46
H -1.68 -1.14 -1.21

Structure: CC[C@@H]1N[C@@H](N)[C@H]([C@H](C)c2nncnc2/C=C(\Cl)C(=O)[N+](=O)[O-])S1